Conformers (calculated, isolated molecules, atoms numbered as in the SMILES, hydrogens last, ±0.4 kJ/mol)

C1CCC(CO[C@H]2CS[C@]34CCCC[C@H]3CSC[C@@H]4C2)C1

conformer	shape	relative energy (kJ/mol)
1	C3-C4-C5-O6 177°; C4-C5-O6-C7 -177°; C5-O6-C7-C8 71°	0.0
2	C3-C4-C5-O6 -61°; C4-C5-O6-C7 175°; C5-O6-C7-C8 68°	0.1
3	C3-C4-C5-O6 -180°; C4-C5-O6-C7 -122°; C5-O6-C7-C8 163°	4.6
4	C3-C4-C5-O6 180°; C4-C5-O6-C7 -176°; C5-O6-C7-C8 160°	12.3
5	C3-C4-C5-O6 -152°; C4-C5-O6-C7 -59°; C5-O6-C7-C8 170°	12.9

C1CCC(CO[C@H]2CS[C@]34CCCC[C@@H]3CSC[C@H]4C2)C1

conformer	shape	relative energy (kJ/mol)
1	C3-C4-C5-O6 -64°; C4-C5-O6-C7 -173°; C5-O6-C7-C8 161°	0.0
2	C3-C4-C5-O6 179°; C4-C5-O6-C7 175°; C5-O6-C7-C8 76°	0.5
3	C3-C4-C5-O6 179°; C4-C5-O6-C7 -177°; C5-O6-C7-C8 160°	0.9
4	C3-C4-C5-O6 -58°; C4-C5-O6-C7 -75°; C5-O6-C7-C8 108°	5.8
5	C3-C4-C5-O6 -171°; C4-C5-O6-C7 -69°; C5-O6-C7-C8 164°	5.8

C1CCC(CO[C@H]2CS[C@]34CCCC[C@@H]3CSC[C@@H]4C2)C1

conformer	shape	relative energy (kJ/mol)
1	C3-C4-C5-O6 -66°; C4-C5-O6-C7 180°; C5-O6-C7-C8 153°	0.0
2	C3-C4-C5-O6 177°; C4-C5-O6-C7 -178°; C5-O6-C7-C8 156°	0.1
3	C3-C4-C5-O6 -64°; C4-C5-O6-C7 -86°; C5-O6-C7-C8 143°	3.7
4	C3-C4-C5-O6 -53°; C4-C5-O6-C7 -66°; C5-O6-C7-C8 166°	4.4
5	C3-C4-C5-O6 -68°; C4-C5-O6-C7 162°; C5-O6-C7-C8 -74°	7.7

CC(C)c1cc(C=O)oc1C(C)C

conformer	shape	relative energy (kJ/mol)
1	C1-C2-C4-C5 63°; C5-C6-C7-O8 0°; O9-C10-C11-C12 -61°	0.0
2	C1-C2-C4-C5 -117°; C5-C6-C7-O8 0°; O9-C10-C11-C12 -62°	4.5
3	C1-C2-C4-C5 62°; C5-C6-C7-O8 180°; O9-C10-C11-C12 117°	6.6
4	C1-C2-C4-C5 -97°; C5-C6-C7-O8 1°; O9-C10-C11-C12 -159°	8.5